Computed bond strengths (isolated molecules, 298.15 K, from a machine-learned potential, ±3 kJ/mol)

**FC(F)(F)c1c[nH]c2cc(C3CC3)ccc12**

bond: radicals formed | bond dissociation enthalpy (kJ/mol)
C-F: fluorine atom, [F] + F[C](F)c1c[nH]c2cc(C3CC3)ccc12 | 506
C-C: F[C](F)F + [c]1c[nH]c2cc(C3CC3)ccc12 | 499
C-C: FC(F)(F)c1c[nH]c2c[c]ccc12 + [CH]1CC1 | 472
C-H: FC(F)(F)c1[c][nH]c2cc(C3CC3)ccc12 + hydrogen atom, [H] | 505
N-H: FC(F)(F)C1=C[N]c2cc(C3CC3)ccc21 + hydrogen atom, [H] | 392
C-H: FC(F)(F)c1c[nH]c2[c]c(C3CC3)ccc12 + hydrogen atom, [H] | 476
C-H: FC(F)(F)c1c[nH]c2cc([C]3CC3)ccc12 + hydrogen atom, [H] | 406
C-H: FC(F)(F)c1c[nH]c2cc(C3[CH]C3)ccc12 + hydrogen atom, [H] | 452
C-H: FC(F)(F)c1c[nH]c2cc(C3CC3)[c]cc12 + hydrogen atom, [H] | 471
C-H: FC(F)(F)c1c[nH]c2cc(C3CC3)c[c]c12 + hydrogen atom, [H] | 477

**FC(F)(F)c1c[nH]c2cc(Cl)ccc12**

C-F: fluorine atom, [F] + F[C](F)c1c[nH]c2cc(Cl)ccc12 | 506
C-C: F[C](F)F + Clc1ccc2[c]c[nH]c2c1 | 497
C-Cl: FC(F)(F)c1c[nH]c2c[c]ccc12 + chlorine atom, [Cl] | 405
C-H: FC(F)(F)c1[c][nH]c2cc(Cl)ccc12 + hydrogen atom, [H] | 506
N-H: FC(F)(F)C1=C[N]c2cc(Cl)ccc21 + hydrogen atom, [H] | 399
C-H: FC(F)(F)c1c[nH]c2[c]c(Cl)ccc12 + hydrogen atom, [H] | 484
C-H: FC(F)(F)c1c[nH]c2cc(Cl)[c]cc12 + hydrogen atom, [H] | 481
C-H: FC(F)(F)c1c[nH]c2cc(Cl)c[c]c12 + hydrogen atom, [H] | 479

**FC(F)(F)c1c[nH]c2cc(S)ccc12**

C-F: fluorine atom, [F] + F[C](F)c1c[nH]c2cc(S)ccc12 | 506
C-C: F[C](F)F + Sc1ccc2[c]c[nH]c2c1 | 498
C-S: FC(F)(F)c1c[nH]c2c[c]ccc12 + sulfanyl radical, [SH] | 367
C-H: FC(F)(F)c1[c][nH]c2cc(S)ccc12 + hydrogen atom, [H] | 506
N-H: FC(F)(F)C1=C[N]c2cc(S)ccc21 + hydrogen atom, [H] | 391
C-H: FC(F)(F)c1c[nH]c2[c]c(S)ccc12 + hydrogen atom, [H] | 480
S-H: FC(F)(F)c1c[nH]c2cc([S])ccc12 + hydrogen atom, [H] | 330
C-H: FC(F)(F)c1c[nH]c2cc(S)[c]cc12 + hydrogen atom, [H] | 474
C-H: FC(F)(F)c1c[nH]c2cc(S)c[c]c12 + hydrogen atom, [H] | 477

**FC(F)(F)c1ccc2c(C(F)(F)F)c[nH]c2c1**

C-F: fluorine atom, [F] + F[C](F)c1ccc2c(C(F)(F)F)c[nH]c2c1 | 499
C-C: F[C](F)F + FC(F)(F)c1c[nH]c2c[c]ccc12 | 464
C-C: FC(F)(F)c1ccc2[c]c[nH]c2c1 + F[C](F)F | 495
C-F: F[C](F)c1c[nH]c2cc(C(F)(F)F)ccc12 + fluorine atom, [F] | 506
C-H: FC(F)(F)c1[c]cc2c(C(F)(F)F)c[nH]c2c1 + hydrogen atom, [H] | 479
C-H: FC(F)(F)c1c[c]c2c(C(F)(F)F)c[nH]c2c1 + hydrogen atom, [H] | 479
C-H: FC(F)(F)c1ccc2c(C(F)(F)F)[c][nH]c2c1 + hydrogen atom, [H] | 506
N-H: FC(F)(F)C1=C[N]c2cc(C(F)(F)F)ccc21 + hydrogen atom, [H] | 407
C-H: FC(F)(F)c1[c]c2[nH]cc(C(F)(F)F)c2cc1 + hydrogen atom, [H] | 483